Calculated positions (pm) and forces (nN, ±0.014), a distorted molecule. Atoms in the order of the SMILES, hydrogens last

C=C[C@@H](O/C=C/CC(C)=O)SC

Energy above the relaxed shape: 833 zJ

{"atoms": ["C", "C", "C", "O", "C", "C", "C", "C", "C", "O", "S", "C", "H", "H", "H", "H", "H", "H", "H", "H", "H", "H", "H", "H", "H", "H"],
 "positions": [[94.7, 17.1, 347.4], [22.9, -93.7, 313.6], [-11.3, -121.1, 170.4], [16.5, -12.7, 97.3], [-28.1, -23.4, -25.0], [6.1, 54.6, -144.4], [-42.2, 59.3, -262.6], [-103.8, 192.4, -301.5], [-234.5, 214.1, -256.7], [-38.1, 283.9, -362.0], [51.1, -274.7, 115.7], [238.0, -225.2, 115.8], [124.8, 17.2, 471.3], [116.5, 95.1, 290.3], [-5.2, -183.1, 388.9], [-128.4, -135.9, 167.6], [-125.8, -85.8, -31.4], [101.0, 126.8, -108.8], [43.2, 39.4, -346.6], [-104.5, -24.0, -276.4], [-307.5, 164.8, -287.0], [-249.0, 328.2, -257.4], [-229.7, 202.9, -143.1], [278.8, -205.5, 207.1], [246.5, -136.0, 52.7], [288.6, -309.8, 85.9]],
 "forces": [[-1.961, -8.063, 11.008], [1.16, -1.007, 2.125], [-6.16, -1.889, 4.642], [3.299, 3.742, -0.988], [-5.068, 2.105, -10.839], [11.233, -0.087, 25.786], [-0.641, -0.065, -17.904], [6.788, 3.331, -4.936], [5.618, 12.509, 10.013], [-2.806, -5.208, 3.125], [4.109, -0.886, -0.539], [-5.093, 1.408, -2.57], [-1.234, 0.715, -6.124], [1.603, 4.766, -3.912], [1.335, 3.876, -2.855], [2.834, -0.112, 0.05], [2.708, 1.123, -0.238], [-3.809, -2.664, -2.168], [-2.613, 0.899, 2.754], [-2.762, -1.498, -0.831], [-10.004, -7.169, -4.901], [-0.58, -2.696, -1.04], [-0.197, -0.74, -1.805], [0.534, 1.28, 4.653], [0.21, -0.995, -0.134], [1.49, -2.678, -2.369]]}